Computed conformers (isolated molecules, atoms numbered as in the SMILES, hydrogens last, ±0.1 kcal/mol)

**NCCS(=O)(=O)NCBr**

conformer: shape | ΔE (kcal/mol)
1: H10-N1-C2-C3 -68°; N1-C2-C3-S4 -62°; C2-C3-S4-O5 -45°; C3-S4-N7-C8 85°; S4-N7-C8-Br9 -81°; hydrogen bond N7-H···N1 2.16 Å | 0.00
2: H10-N1-C2-C3 64°; N1-C2-C3-S4 -79°; C2-C3-S4-O5 63°; C3-S4-N7-C8 80°; S4-N7-C8-Br9 -86° | 3.58
3: H10-N1-C2-C3 65°; N1-C2-C3-S4 -79°; C2-C3-S4-O5 62°; C3-S4-N7-C8 -78°; S4-N7-C8-Br9 88° | 3.82
4: H10-N1-C2-C3 163°; N1-C2-C3-S4 -65°; C2-C3-S4-O5 -42°; C3-S4-N7-C8 78°; S4-N7-C8-Br9 143°; hydrogen bond N7-H···N1 2.27 Å | 5.91
5: H10-N1-C2-C3 -170°; N1-C2-C3-S4 180°; C2-C3-S4-O5 -46°; C3-S4-N7-C8 -115°; S4-N7-C8-Br9 -83° | 6.89

**N[C@H]1OC[C@@H](Cc2nsnc2C(=O)[C@H](O)C(F)F)S1**

1: H20-N1-C2-O3 65°; C4-C5-C6-C7 -72°; C5-C6-C7-N8 -11°; N10-C11-C12-O13 -158°; C11-C12-C14-O15 -164°; hydrogen bond O15-H···O13 2.05 Å | 0.00
2: H20-N1-C2-O3 58°; C4-C5-C6-C7 -178°; C5-C6-C7-N8 -108°; N10-C11-C12-O13 -160°; C11-C12-C14-O15 -163°; hydrogen bond O15-H···O13 2.06 Å | 1.00
3: H20-N1-C2-O3 58°; C4-C5-C6-C7 179°; C5-C6-C7-N8 -103°; N10-C11-C12-O13 -177°; C11-C12-C14-O15 -168°; hydrogen bond O15-H···O13 2.06 Å | 1.29
4: H20-N1-C2-O3 64°; C4-C5-C6-C7 171°; C5-C6-C7-N8 -106°; N10-C11-C12-O13 176°; C11-C12-C14-O15 39°; hydrogen bond O15-H···N10 1.96 Å | 1.70
5: H20-N1-C2-O3 87°; C4-C5-C6-C7 -65°; C5-C6-C7-N8 94°; N10-C11-C12-O13 -160°; C11-C12-C14-O15 -162°; hydrogen bond O15-H···O13 2.06 Å | 2.23

**CC[C@H]1CCN(N(C)C)C1**

1: C1-C2-C3-C4 -180°; C5-N6-N7-C8 -154° | 0.00
2: C1-C2-C3-C4 -179°; C5-N6-N7-C8 41° | 0.04
3: C1-C2-C3-C4 66°; C5-N6-N7-C8 81° | 0.08
4: C1-C2-C3-C4 62°; C5-N6-N7-C8 84° | 0.12
5: C1-C2-C3-C4 -64°; C5-N6-N7-C8 84° | 0.96

**COC(=O)c1ccc(SC)cn1**

1: C1-O2-C3-O4 0°; O2-C3-C5-C6 179°; C7-C8-S9-C10 -1° | 0.00
2: C1-O2-C3-O4 0°; O2-C3-C5-C6 180°; C7-C8-S9-C10 179° | 0.01
3: C1-O2-C3-O4 0°; O2-C3-C5-C6 5°; C7-C8-S9-C10 -179° | 1.30
4: C1-O2-C3-O4 0°; O2-C3-C5-C6 -2°; C7-C8-S9-C10 -2° | 1.35
5: C1-O2-C3-O4 -164°; O2-C3-C5-C6 -152°; C7-C8-S9-C10 0° | 7.50